Calculated positions (Å), displacements from the relaxed shape (Å), forces (eV/Å, ±0.009) and work on the way back, half of force times distance (eV), a distorted molecule. Atoms in the order of the SMILES, hydrogens last

**C=C(C)/C=C/C(F)F**

16
positions, displacements, forces, work
C 0.642 -2.294 -0.533 0.000 0.000 0.000 -2.243 4.046 2.042 0.000
C -0.134 -0.902 0.171 -0.179 0.322 0.162 8.081 -12.085 -7.406 3.269
C -1.021 -1.350 1.055 0.000 0.000 0.000 -4.738 0.925 4.594 0.000
C 0.438 0.113 -0.430 0.000 0.000 0.000 0.160 4.582 -0.342 0.000
C -0.082 1.256 0.028 0.000 0.000 0.000 0.198 2.793 -0.309 0.000
C 0.378 2.572 -0.477 0.000 0.000 0.000 -0.216 -0.054 0.193 0.000
F -0.664 3.264 -1.019 0.000 0.000 0.000 -0.023 0.112 -0.061 0.000
F 0.849 3.337 0.547 0.000 0.000 0.000 0.060 0.122 0.031 0.000
H 1.409 -2.183 -1.287 0.000 0.000 0.000 -0.002 0.272 -0.009 0.000
H 0.377 -3.298 -0.233 0.000 0.000 0.000 -0.193 0.033 0.185 0.000
H -1.215 -2.395 1.282 0.000 0.000 0.000 0.615 0.029 -0.600 0.000
H -0.724 -0.846 1.975 0.000 0.000 0.000 -0.711 -0.031 0.808 0.000
H -1.951 -0.891 0.719 0.000 0.000 0.000 -0.836 -0.033 0.696 0.000
H 1.214 0.159 -1.187 0.000 0.000 0.000 -0.173 -0.718 0.195 0.000
H -0.858 1.284 0.782 0.000 0.000 0.000 0.004 0.012 -0.003 0.000
H 1.161 2.497 -1.231 0.000 0.000 0.000 0.016 -0.007 -0.016 0.000

Sum of the work: 3.269 eV. Energy above the relaxed shape: 4.113 eV